# Electron affinities of radicals (computed, gas phase, 298.15 K, ±0.02 eV)

radical	anion	electron affinity (eV)
[CH2]C(=O)CCOC(C)=S	[CH2-]C(=O)CCOC(C)=S	2.161
[NH]C(=S)Cc1cccs1	[NH-]C(=S)Cc1cccs1	2.935
C=CCOC(=S)[CH]C#N	C=CCOC(=S)[CH-]C#N	3.093
[C]#CCCOC(C)=S	[C-]#CCCOC(C)=S	3.177
[C]#CCCC(=S)OCO	[C-]#CCCC(=S)OCO	3.241
[C]#CCOC(=S)CCC	[C-]#CCOC(=S)CCC	3.442
[C]#CCOC(=S)CCF	[C-]#CCOC(=S)CCF	3.553